**Reaction enthalpies from bond strengths, computed (isolated molecules, 298.15 K, bond dissociation enthalpies in kJ/mol, ±2 kJ/mol)**

C=CC(C)OC=CC#N + N → CN + C=CCOC=CC#N: ΔH 63 kJ/mol
  broken: C-C in C=CC(C)OC=CC#N 316, N-H in N 449
  formed: C-N in CN 352, C-H in C=CCOC=CC#N 350